# Bond lengths and angles of CC[C@@H]1NC(=O)[C@@H]1C (calculated, isolated molecules, atoms numbered as in the SMILES, hydrogens last)

bond: length (Å)
C1-C2: 1.522
C2-C3: 1.513
C3-N4: 1.470
N4-C5: 1.369
C5=O6: 1.203
C5-C7: 1.537
C7-C8: 1.514
C7-C3: 1.560

angle: value (degrees)
C1-C2-C3: 111.7
C2-C3-N4: 114.9
C2-C3-C7: 118.9
N4-C3-C7: 87.0
C3-N4-C5: 95.6
N4-C5-O6: 132.7
N4-C5-C7: 91.7
O6-C5-C7: 135.6
C5-C7-C8: 116.0
C5-C7-C3: 85.6
C8-C7-C3: 119.7